Reaction enthalpies from bond strengths, computed (gas phase, 298.15 K, bond dissociation enthalpies in kcal/mol, machine-learned potential, ±0.6 kcal/mol)

[N-]=[N+]=NCC(=O)Cc1ccccc1 + chlorine (ClCl) -> hydrogen chloride (Cl) + [N-]=[N+]=NCC(=O)Cc1ccc(Cl)cc1
Broken: H-C in [N-]=[N+]=NCC(=O)Cc1ccccc1 113.1, Cl-Cl in chlorine (ClCl) 57.8
Formed: H-Cl in hydrogen chloride (Cl) 103.0, C-Cl in [N-]=[N+]=NCC(=O)Cc1ccc(Cl)cc1 97.0
ΔH = 170.9 - 200.0 = -29.1 kcal/mol